# Electron affinities of radicals (computed, gas phase, 298.15 K, ±0.5 kcal/mol)

radical,anion,electron affinity (kcal/mol)
[O]P(=O)(O)OC(Br)CO,O=P([O-])(O)OC(Br)CO,118.4